# Reaction enthalpies from bond strengths, calculated (gas phase, 298.15 K, bond dissociation enthalpies in kJ/mol, machine-learned potential, ±2 kJ/mol)

FC(F)c1nnns1 + C → CF + FCc1nnns1; broken F-C in FC(F)c1nnns1 443.0, C-H in C 438.0; formed F-C in CF 461.5, C-H in FCc1nnns1 372.7; ΔH 881.0 - 834.2 = 46.8 kJ/mol